Bond lengths and angles (computed, gas phase, atoms numbered as in the SMILES, hydrogens last)

CS[C@@]1(C(=O)O)[C@@H](O)C[C@@](O)(Br)[C@]1(C)CN

{"bond": "C1-S2", "length_angstrom": 1.807}
{"bond": "S2-C3", "length_angstrom": 1.830}
{"bond": "C3-C4", "length_angstrom": 1.547}
{"bond": "C4=O5", "length_angstrom": 1.204}
{"bond": "C4-O6", "length_angstrom": 1.326}
{"bond": "C3-C7", "length_angstrom": 1.569}
{"bond": "C7-O8", "length_angstrom": 1.415}
{"bond": "C7-C9", "length_angstrom": 1.536}
{"bond": "C9-C10", "length_angstrom": 1.521}
{"bond": "C10-O11", "length_angstrom": 1.385}
{"bond": "C10-Br12", "length_angstrom": 1.990}
{"bond": "C10-C13", "length_angstrom": 1.548}
{"bond": "C13-C14", "length_angstrom": 1.532}
{"bond": "C13-C15", "length_angstrom": 1.535}
{"bond": "C15-N16", "length_angstrom": 1.468}
{"bond": "C13-C3", "length_angstrom": 1.578}
{"bond": "C1-H17", "length_angstrom": 1.087}
{"bond": "C1-H18", "length_angstrom": 1.087}
{"bond": "C1-H19", "length_angstrom": 1.087}
{"bond": "O6-H20", "length_angstrom": 0.997}
{"bond": "C7-H21", "length_angstrom": 1.087}
{"bond": "O8-H22", "length_angstrom": 0.967}
{"bond": "C9-H23", "length_angstrom": 1.086}
{"bond": "C9-H24", "length_angstrom": 1.089}
{"bond": "O11-H25", "length_angstrom": 0.961}
{"bond": "C14-H26", "length_angstrom": 1.091}
{"bond": "C14-H27", "length_angstrom": 1.087}
{"bond": "C14-H28", "length_angstrom": 1.087}
{"bond": "C15-H29", "length_angstrom": 1.093}
{"bond": "C15-H30", "length_angstrom": 1.086}
{"bond": "N16-H31", "length_angstrom": 1.011}
{"bond": "N16-H32", "length_angstrom": 1.011}

{"angle": "C1-S2-C3", "value_degrees": 100.4}
{"angle": "S2-C3-C4", "value_degrees": 106.5}
{"angle": "S2-C3-C7", "value_degrees": 111.0}
{"angle": "S2-C3-C13", "value_degrees": 112.1}
{"angle": "C4-C3-C7", "value_degrees": 109.1}
{"angle": "C4-C3-C13", "value_degrees": 114.1}
{"angle": "C7-C3-C13", "value_degrees": 104.0}
{"angle": "C3-C4-O5", "value_degrees": 122.1}
{"angle": "C3-C4-O6", "value_degrees": 116.4}
{"angle": "O5-C4-O6", "value_degrees": 121.4}
{"angle": "C3-C7-O8", "value_degrees": 114.0}
{"angle": "C3-C7-C9", "value_degrees": 105.5}
{"angle": "O8-C7-C9", "value_degrees": 107.2}
{"angle": "C7-C9-C10", "value_degrees": 105.7}

CS[C@@]1(C(=O)O)[C@H](O)C[C@@](O)(Br)[C@@]1(C)CN

{"bond": "C1-S2", "length_angstrom": 1.802}
{"bond": "S2-C3", "length_angstrom": 1.824}
{"bond": "C3-C4", "length_angstrom": 1.521}
{"bond": "C4=O5", "length_angstrom": 1.210}
{"bond": "C4-O6", "length_angstrom": 1.340}
{"bond": "C3-C7", "length_angstrom": 1.580}
{"bond": "C7-O8", "length_angstrom": 1.402}
{"bond": "C7-C9", "length_angstrom": 1.523}
{"bond": "C9-C10", "length_angstrom": 1.507}
{"bond": "C10-O11", "length_angstrom": 1.362}
{"bond": "C10-Br12", "length_angstrom": 2.041}
{"bond": "C10-C13", "length_angstrom": 1.557}
{"bond": "C13-C14", "length_angstrom": 1.540}
{"bond": "C13-C15", "length_angstrom": 1.534}
{"bond": "C15-N16", "length_angstrom": 1.477}
{"bond": "C13-C3", "length_angstrom": 1.591}
{"bond": "C1-H17", "length_angstrom": 1.086}
{"bond": "C1-H18", "length_angstrom": 1.087}
{"bond": "C1-H19", "length_angstrom": 1.089}
{"bond": "O6-H20", "length_angstrom": 0.967}
{"bond": "C7-H21", "length_angstrom": 1.087}
{"bond": "O8-H22", "length_angstrom": 0.964}
{"bond": "C9-H23", "length_angstrom": 1.086}
{"bond": "C9-H24", "length_angstrom": 1.093}
{"bond": "O11-H25", "length_angstrom": 0.975}
{"bond": "C14-H26", "length_angstrom": 1.087}
{"bond": "C14-H27", "length_angstrom": 1.086}
{"bond": "C14-H28", "length_angstrom": 1.089}
{"bond": "C15-H29", "length_angstrom": 1.090}
{"bond": "C15-H30", "length_angstrom": 1.086}
{"bond": "N16-H31", "length_angstrom": 1.011}
{"bond": "N16-H32", "length_angstrom": 1.009}

{"angle": "C1-S2-C3", "value_degrees": 99.4}
{"angle": "S2-C3-C4", "value_degrees": 110.5}
{"angle": "S2-C3-C7", "value_degrees": 110.5}
{"angle": "S2-C3-C13", "value_degrees": 111.7}
{"angle": "C4-C3-C7", "value_degrees": 110.5}
{"angle": "C4-C3-C13", "value_degrees": 108.5}
{"angle": "C7-C3-C13", "value_degrees": 105.1}
{"angle": "C3-C4-O5", "value_degrees": 124.3}
{"angle": "C3-C4-O6", "value_degrees": 114.4}
{"angle": "O5-C4-O6", "value_degrees": 121.2}
{"angle": "C3-C7-O8", "value_degrees": 116.4}
{"angle": "C3-C7-C9", "value_degrees": 105.2}
{"angle": "O8-C7-C9", "value_degrees": 114.8}
{"angle": "C7-C9-C10", "value_degrees": 103.4}

C[S@@](=O)C[C@](N)(C#N)C1CCC1

{"bond": "C1-S2", "length_angstrom": 1.794}
{"bond": "S2=O3", "length_angstrom": 1.487}
{"bond": "S2-C4", "length_angstrom": 1.812}
{"bond": "C4-C5", "length_angstrom": 1.533}
{"bond": "C5-N6", "length_angstrom": 1.454}
{"bond": "C5-C7", "length_angstrom": 1.487}
{"bond": "C7#N8", "length_angstrom": 1.158}
{"bond": "C5-C9", "length_angstrom": 1.534}
{"bond": "C9-C10", "length_angstrom": 1.543}
{"bond": "C10-C11", "length_angstrom": 1.545}
{"bond": "C11-C12", "length_angstrom": 1.545}
{"bond": "C12-C9", "length_angstrom": 1.544}
{"bond": "C1-H13", "length_angstrom": 1.089}
{"bond": "C1-H14", "length_angstrom": 1.088}
{"bond": "C1-H15", "length_angstrom": 1.087}
{"bond": "C4-H16", "length_angstrom": 1.091}
{"bond": "C4-H17", "length_angstrom": 1.091}
{"bond": "N6-H18", "length_angstrom": 1.011}
{"bond": "N6-H19", "length_angstrom": 1.016}
{"bond": "C9-H20", "length_angstrom": 1.092}
{"bond": "C10-H21", "length_angstrom": 1.089}
{"bond": "C10-H22", "length_angstrom": 1.088}
{"bond": "C11-H23", "length_angstrom": 1.088}
{"bond": "C11-H24", "length_angstrom": 1.087}
{"bond": "C12-H25", "length_angstrom": 1.089}
{"bond": "C12-H26", "length_angstrom": 1.087}

{"angle": "C1-S2-O3", "value_degrees": 106.6}
{"angle": "C1-S2-C4", "value_degrees": 95.4}
{"angle": "O3-S2-C4", "value_degrees": 106.7}
{"angle": "S2-C4-C5", "value_degrees": 112.8}
{"angle": "C4-C5-N6", "value_degrees": 108.7}
{"angle": "C4-C5-C7", "value_degrees": 109.6}
{"angle": "C4-C5-C9", "value_degrees": 108.2}
{"angle": "N6-C5-C7", "value_degrees": 112.6}
{"angle": "N6-C5-C9", "value_degrees": 110.7}
{"angle": "C7-C5-C9", "value_degrees": 107.0}
{"angle": "C5-C7-N8", "value_degrees": 177.7}
{"angle": "C5-C9-C10", "value_degrees": 118.6}
{"angle": "C5-C9-C12", "value_degrees": 119.7}
{"angle": "C10-C9-C12", "value_degrees": 88.6}

C[P@@](CC(=O)O)c1nnc(OC(F)(F)F)s1

{"bond": "C1-P2", "length_angstrom": 1.836}
{"bond": "P2-C3", "length_angstrom": 1.851}
{"bond": "C3-C4", "length_angstrom": 1.514}
{"bond": "C4=O5", "length_angstrom": 1.202}
{"bond": "C4-O6", "length_angstrom": 1.336}
{"bond": "P2-C7", "length_angstrom": 1.832}
{"bond": "C7:N8", "length_angstrom": 1.305}
{"bond": "N8:N9", "length_angstrom": 1.372}
{"bond": "N9:C10", "length_angstrom": 1.288}
{"bond": "C10-O11", "length_angstrom": 1.351}
{"bond": "O11-C12", "length_angstrom": 1.379}
{"bond": "C12-F13", "length_angstrom": 1.316}
{"bond": "C12-F14", "length_angstrom": 1.318}
{"bond": "C12-F15", "length_angstrom": 1.319}
{"bond": "C10:S16", "length_angstrom": 1.723}
{"bond": "S16:C7", "length_angstrom": 1.732}
{"bond": "C1-H17", "length_angstrom": 1.089}
{"bond": "C1-H18", "length_angstrom": 1.089}
{"bond": "C1-H19", "length_angstrom": 1.089}
{"bond": "C3-H20", "length_angstrom": 1.088}
{"bond": "C3-H21", "length_angstrom": 1.090}
{"bond": "O6-H22", "length_angstrom": 0.978}

{"angle": "C1-P2-C3", "value_degrees": 102.4}
{"angle": "C1-P2-C7", "value_degrees": 99.1}
{"angle": "C3-P2-C7", "value_degrees": 99.3}
{"angle": "P2-C3-C4", "value_degrees": 115.5}
{"angle": "C3-C4-O5", "value_degrees": 122.0}
{"angle": "C3-C4-O6", "value_degrees": 116.5}
{"angle": "O5-C4-O6", "value_degrees": 121.5}
{"angle": "P2-C7-N8", "value_degrees": 125.6}
{"angle": "P2-C7-S16", "value_degrees": 121.3}
{"angle": "N8-C7-S16", "value_degrees": 113.0}
{"angle": "C7-N8-N9", "value_degrees": 114.2}
{"angle": "N8-N9-C10", "value_degrees": 110.6}
{"angle": "N9-C10-O11", "value_degrees": 126.2}
{"angle": "N9-C10-S16", "value_degrees": 116.1}

O=CCc1cccc(Nc2nccs2)c1F

{"bond": "O1=C2", "length_angstrom": 1.205}
{"bond": "C2-C3", "length_angstrom": 1.512}
{"bond": "C3-C4", "length_angstrom": 1.504}
{"bond": "C4:C5", "length_angstrom": 1.396}
{"bond": "C5:C6", "length_angstrom": 1.387}
{"bond": "C6:C7", "length_angstrom": 1.392}
{"bond": "C7:C8", "length_angstrom": 1.394}
{"bond": "C8-N9", "length_angstrom": 1.392}
{"bond": "N9-C10", "length_angstrom": 1.369}
{"bond": "C10:N11", "length_angstrom": 1.299}
{"bond": "N11:C12", "length_angstrom": 1.379}
{"bond": "C12:C13", "length_angstrom": 1.355}
{"bond": "C13:S14", "length_angstrom": 1.724}
{"bond": "C8:C15", "length_angstrom": 1.396}
{"bond": "C15-F16", "length_angstrom": 1.358}
{"bond": "C15:C4", "length_angstrom": 1.380}
{"bond": "S14:C10", "length_angstrom": 1.745}
{"bond": "C2-H17", "length_angstrom": 1.105}
{"bond": "C3-H18", "length_angstrom": 1.092}
{"bond": "C3-H19", "length_angstrom": 1.087}
{"bond": "C5-H20", "length_angstrom": 1.081}
{"bond": "C6-H21", "length_angstrom": 1.080}
{"bond": "C7-H22", "length_angstrom": 1.077}
{"bond": "N9-H23", "length_angstrom": 1.005}
{"bond": "C12-H24", "length_angstrom": 1.078}
{"bond": "C13-H25", "length_angstrom": 1.075}

{"angle": "O1-C2-C3", "value_degrees": 123.9}
{"angle": "C2-C3-C4", "value_degrees": 110.7}
{"angle": "C3-C4-C5", "value_degrees": 122.1}
{"angle": "C3-C4-C15", "value_degrees": 120.7}
{"angle": "C5-C4-C15", "value_degrees": 117.2}
{"angle": "C4-C5-C6", "value_degrees": 120.2}
{"angle": "C5-C6-C7", "value_degrees": 121.5}
{"angle": "C6-C7-C8", "value_degrees": 119.4}
{"angle": "C7-C8-N9", "value_degrees": 125.8}
{"angle": "C7-C8-C15", "value_degrees": 117.6}
{"angle": "N9-C8-C15", "value_degrees": 116.5}
{"angle": "C8-N9-C10", "value_degrees": 128.1}
{"angle": "N9-C10-N11", "value_degrees": 126.2}
{"angle": "N9-C10-S14", "value_degrees": 118.5}

CS[C@@H](NCC(C)(C)c1cnn[nH]1)c1conn1

{"bond": "C1-S2", "length_angstrom": 1.800}
{"bond": "S2-C3", "length_angstrom": 1.816}
{"bond": "C3-N4", "length_angstrom": 1.442}
{"bond": "N4-C5", "length_angstrom": 1.459}
{"bond": "C5-C6", "length_angstrom": 1.531}
{"bond": "C6-C7", "length_angstrom": 1.528}
{"bond": "C6-C8", "length_angstrom": 1.533}
{"bond": "C6-C9", "length_angstrom": 1.504}
{"bond": "C9:C10", "length_angstrom": 1.375}
{"bond": "C10:N11", "length_angstrom": 1.361}
{"bond": "N11:N12", "length_angstrom": 1.301}
{"bond": "N12:N13", "length_angstrom": 1.343}
{"bond": "C3-C14", "length_angstrom": 1.507}
{"bond": "C14:C15", "length_angstrom": 1.355}
{"bond": "C15:O16", "length_angstrom": 1.334}
{"bond": "O16:N17", "length_angstrom": 1.404}
{"bond": "N17:N18", "length_angstrom": 1.262}
{"bond": "N13:C9", "length_angstrom": 1.356}
{"bond": "N18:C14", "length_angstrom": 1.379}
{"bond": "C1-H19", "length_angstrom": 1.088}
{"bond": "C1-H20", "length_angstrom": 1.086}
{"bond": "C1-H21", "length_angstrom": 1.087}
{"bond": "C3-H22", "length_angstrom": 1.093}
{"bond": "N4-H23", "length_angstrom": 1.014}
{"bond": "C5-H24", "length_angstrom": 1.093}
{"bond": "C5-H25", "length_angstrom": 1.098}
{"bond": "C7-H26", "length_angstrom": 1.089}
{"bond": "C7-H27", "length_angstrom": 1.091}
{"bond": "C7-H28", "length_angstrom": 1.088}
{"bond": "C8-H29", "length_angstrom": 1.090}
{"bond": "C8-H30", "length_angstrom": 1.089}
{"bond": "C8-H31", "length_angstrom": 1.091}
{"bond": "C10-H32", "length_angstrom": 1.075}
{"bond": "N13-H33", "length_angstrom": 1.013}
{"bond": "C15-H34", "length_angstrom": 1.074}

{"angle": "C1-S2-C3", "value_degrees": 98.8}
{"angle": "S2-C3-N4", "value_degrees": 111.2}
{"angle": "S2-C3-C14", "value_degrees": 106.2}
{"angle": "N4-C3-C14", "value_degrees": 114.8}
{"angle": "C3-N4-C5", "value_degrees": 113.6}
{"angle": "N4-C5-C6", "value_degrees": 112.4}
{"angle": "C5-C6-C7", "value_degrees": 110.5}
{"angle": "C5-C6-C8", "value_degrees": 107.7}
{"angle": "C5-C6-C9", "value_degrees": 110.6}
{"angle": "C7-C6-C8", "value_degrees": 109.5}
{"angle": "C7-C6-C9", "value_degrees": 109.6}
{"angle": "C8-C6-C9", "value_degrees": 109.0}
{"angle": "C6-C9-C10", "value_degrees": 132.4}
{"angle": "C6-C9-N13", "value_degrees": 124.5}